Calculated conformers (isolated molecules, atoms numbered as in the SMILES, hydrogens last, machine-learned potential, ±0.1 kcal/mol)

CC(=O)O[C@H]1CCC[C@H]1C1CC1:

conformer,shape,ΔE (kcal/mol)
1,C1-C2-O4-C5 -179°; C2-O4-C5-C6 83°; C8-C9-C10-C11 -88°,0.00
2,C1-C2-O4-C5 177°; C2-O4-C5-C6 170°; C8-C9-C10-C11 -84°,0.41
3,C1-C2-O4-C5 178°; C2-O4-C5-C6 145°; C8-C9-C10-C11 -160°,0.43
4,C1-C2-O4-C5 -179°; C2-O4-C5-C6 84°; C8-C9-C10-C11 -34°,1.61
5,C1-C2-O4-C5 -180°; C2-O4-C5-C6 77°; C8-C9-C10-C11 -155°,1.62

CC(=O)O[C@H]1CCC[C@H]1CO:

conformer,shape,ΔE (kcal/mol)
1,C1-C2-O4-C5 -177°; C2-O4-C5-C6 154°; C8-C9-C10-O11 -175°; C9-C10-O11-H25 -74°; hydrogen bond O11-H···O3 1.97 Å,0.00
2,C1-C2-O4-C5 180°; C2-O4-C5-C6 81°; C8-C9-C10-O11 49°; C9-C10-O11-H25 49°,3.10
3,C1-C2-O4-C5 -179°; C2-O4-C5-C6 76°; C8-C9-C10-O11 -171°; C9-C10-O11-H25 -55°,3.64
4,C1-C2-O4-C5 179°; C2-O4-C5-C6 84°; C8-C9-C10-O11 179°; C9-C10-O11-H25 66°,3.82
5,C1-C2-O4-C5 180°; C2-O4-C5-C6 83°; C8-C9-C10-O11 -66°; C9-C10-O11-H25 66°,4.15

CC(=O)O[C@H]1CCC[C@@H]1CO:

conformer,shape,ΔE (kcal/mol)
1,C1-C2-O4-C5 179°; C2-O4-C5-C6 165°; C8-C9-C10-O11 167°; C9-C10-O11-H25 33°; hydrogen bond O11-H···O3 1.94 Å,0.00
2,C1-C2-O4-C5 -178°; C2-O4-C5-C6 152°; C8-C9-C10-O11 -63°; C9-C10-O11-H25 -79°; hydrogen bond O11-H···O3 2.01 Å,0.09
3,C1-C2-O4-C5 -179°; C2-O4-C5-C6 171°; C8-C9-C10-O11 -64°; C9-C10-O11-H25 74°,2.64
4,C1-C2-O4-C5 180°; C2-O4-C5-C6 172°; C8-C9-C10-O11 57°; C9-C10-O11-H25 71°,2.83
5,C1-C2-O4-C5 179°; C2-O4-C5-C6 76°; C8-C9-C10-O11 -57°; C9-C10-O11-H25 -176°,3.66

CC(=O)O[C@H]1CCC[C@H]1N:

conformer,shape,ΔE (kcal/mol)
1,C1-C2-O4-C5 -178°; C2-O4-C5-C6 151°; C8-C9-N10-H22 172°,0.00
2,C1-C2-O4-C5 -178°; C2-O4-C5-C6 77°; C8-C9-N10-H22 -71°,0.10
3,C1-C2-O4-C5 178°; C2-O4-C5-C6 82°; C8-C9-N10-H22 56°,0.25
4,C1-C2-O4-C5 -180°; C2-O4-C5-C6 76°; C8-C9-N10-H22 167°,0.92
5,C1-C2-O4-C5 175°; C2-O4-C5-C6 174°; C8-C9-N10-H22 53°,2.06

CC(=O)O[C@H]1CCC[C@H]1P(C)(C)=O:

conformer,shape,ΔE (kcal/mol)
1,C1-C2-O4-C5 170°; C2-O4-C5-C6 153°; C8-C9-P10-C11 -61°,0.00
2,C1-C2-O4-C5 -175°; C2-O4-C5-C6 166°; C8-C9-P10-C11 -179°,2.59
3,C1-C2-O4-C5 175°; C2-O4-C5-C6 84°; C8-C9-P10-C11 41°,2.60
4,C1-C2-O4-C5 -180°; C2-O4-C5-C6 82°; C8-C9-P10-C11 50°,2.83
5,C1-C2-O4-C5 -179°; C2-O4-C5-C6 78°; C8-C9-P10-C11 -174°,3.47